Vibrations, calculated (isolated molecules, harmonic)

CN1CCCO1, C4H9NO

Vibrational wavenumbers, cm⁻¹: 126, 216, 263, 348, 478, 601, 695, 792, 843, 921, 939, 970, 1037, 1078, 1120, 1142, 1176, 1233, 1245, 1267, 1288, 1320, 1351, 1388, 1443, 1483, 1496, 1506, 1513, 1524, 2989, 2999, 3043, 3084, 3104, 3112, 3123, 3141, 3148
Zero-point energy: 83.7 kcal/mol
Entropy at 298.15 K (vibrations below 60 cm^-1 counted as 60): 318.1 J/(mol K)
Rotational constants (GHz): 7.002, 3.402, 2.517

COCN1CCCO1, C5H11NO2

Vibrational wavenumbers, cm⁻¹: 75, 118, 133, 165, 228, 253, 340, 413, 572, 712, 729, 797, 857, 915, 933, 940, 981, 1030, 1042, 1090, 1135, 1160, 1183, 1199, 1228, 1240, 1262, 1301, 1319, 1338, 1350, 1382, 1418, 1479, 1493, 1501, 1502, 1507, 1519, 1527, 2994, 3005, 3051, 3066, 3069, 3074, 3088, 3119, 3129, 3142, 3151
Zero-point energy: 104.7 kcal/mol
Entropy at 298.15 K (vibrations below 60 cm^-1 counted as 60): 373.3 J/(mol K)
Rotational constants (GHz): 3.567, 1.529, 1.475

CON1CCCO1, C4H9NO2

Vibrational wavenumbers, cm⁻¹: 93, 112, 172, 214, 330, 436, 547, 705, 740, 809, 838, 886, 936, 941, 966, 1041, 1066, 1104, 1154, 1187, 1218, 1237, 1250, 1262, 1321, 1346, 1377, 1462, 1487, 1489, 1505, 1523, 1528, 3037, 3074, 3092, 3100, 3114, 3127, 3147, 3148, 3169
Zero-point energy: 86.2 kcal/mol
Entropy at 298.15 K (vibrations below 60 cm^-1 counted as 60): 346.4 J/(mol K)
Rotational constants (GHz): 5.025, 2.272, 2.007